Distorted molecules: computed positions (Å) and forces (eV/Å, ±0.009); atoms in the order of the SMILES, hydrogens last

## O=CCOCOCCCO

Energy above the relaxed shape: 1.410 eV

22
positions, forces
O -0.806 -2.153 -3.627 -0.316 -0.221 1.632
C -0.897 -2.218 -2.411 3.669 2.055 -1.258
C 0.253 -1.561 -1.467 -1.695 -0.575 -0.766
O -0.056 -1.961 -0.099 -2.452 -0.715 -4.381
C 0.811 -1.507 0.738 2.139 0.982 3.783
O 0.855 -0.113 0.921 1.552 0.612 -0.961
C -0.281 0.433 1.437 -4.905 -3.865 1.056
C -0.357 1.854 1.467 1.366 3.286 -2.228
C -0.270 2.456 0.038 1.854 -4.977 -1.025
O 1.066 2.244 -0.572 -0.961 0.473 0.609
H -1.685 -2.654 -1.890 -1.711 -0.976 0.930
H 1.251 -1.991 -1.763 -0.902 0.794 0.206
H 0.136 -0.432 -1.574 0.601 -1.438 0.060
H 1.828 -1.764 0.538 0.844 -0.191 -0.521
H 0.550 -1.936 1.690 -0.090 -0.302 0.712
H -0.507 0.038 2.463 0.569 0.044 -0.414
H -1.227 0.009 0.859 1.637 0.839 0.674
H 0.448 2.266 2.055 0.439 0.270 0.195
H -1.246 2.307 1.830 -1.125 -0.427 0.821
H -0.976 1.893 -0.655 0.306 0.953 0.983
H -0.411 3.452 0.038 -0.653 3.278 -0.142
H 1.371 1.378 -0.278 -0.165 0.103 0.036

## C=CO[C@@H](/C=C\CN)c1ccco1

Energy above the relaxed shape: 8.607 eV

26
positions, forces
C 2.021 1.289 1.690 14.910 -1.277 9.140
C 2.479 0.086 1.592 3.122 7.228 5.092
O 1.860 -0.670 0.946 -5.710 -10.076 -7.168
C 0.714 -0.222 0.186 6.334 -3.655 -3.756
C 0.654 -1.395 -0.834 -1.992 -1.880 -3.650
C 0.137 -1.208 -2.202 3.653 -1.119 7.429
C 0.086 0.055 -2.760 -2.310 3.821 -5.164
N -1.379 0.469 -3.086 -1.066 -1.305 2.374
C -0.415 -0.057 0.897 -1.597 -3.456 7.433
C -0.809 -0.616 2.201 0.824 0.680 -4.772
C -2.155 -0.203 2.124 2.088 -6.185 11.003
C -2.505 0.601 1.310 -1.091 6.270 -10.284
O -1.274 0.621 0.296 -5.197 2.654 0.382
H 1.340 1.786 1.500 -11.668 7.642 -3.838
H 2.760 1.921 2.679 -2.227 -1.551 -3.236
H 3.286 -0.209 2.180 1.354 -0.980 0.475
H 0.953 0.665 -0.355 0.544 0.784 -0.318
H 0.925 -2.522 -0.486 -0.872 3.079 -0.519
H 0.114 -1.961 -2.886 -0.234 -2.518 -1.243
H 0.400 0.924 -2.199 0.508 -0.181 0.091
H 0.460 0.112 -3.852 0.459 -0.266 1.944
H -1.698 0.374 -2.079 -0.487 0.667 -1.458
H -1.966 -0.301 -3.528 1.501 0.901 0.425
H -0.450 -1.460 2.796 0.294 0.792 -0.397
H -2.645 -0.321 3.070 -1.147 -0.403 0.006
H -3.386 1.045 0.905 0.008 0.331 0.008

## COC(=O)COC(=S)CC(F)(F)F

Energy above the relaxed shape: 0.589 eV

20
positions, forces
C 0.032 3.813 1.335 0.001 -0.005 0.054
O -0.771 2.725 0.856 0.041 -0.037 0.102
C -0.087 1.774 0.215 -0.708 0.171 -1.063
O 1.097 1.783 0.020 -0.228 -0.221 0.180
C -1.113 0.752 -0.373 4.800 -3.601 7.889
O -0.337 -0.413 -0.775 -0.540 0.466 -0.857
C 0.236 -1.232 0.110 -0.371 0.496 0.001
S 0.170 -1.097 1.725 -0.059 0.058 0.063
C 0.961 -2.330 -0.621 -0.019 0.019 -0.032
C 0.034 -3.421 -1.110 0.012 0.037 0.010
F -0.863 -2.971 -1.990 -0.007 -0.012 -0.005
F -0.640 -3.991 -0.109 0.000 -0.006 -0.004
F 0.742 -4.381 -1.716 -0.002 -0.002 -0.001
H 0.756 3.447 2.057 0.016 0.010 0.013
H -0.662 4.503 1.799 0.007 0.000 0.003
H 0.555 4.285 0.507 -0.004 -0.007 -0.003
H -1.714 0.418 0.535 0.268 0.600 -1.344
H -1.615 1.094 -1.112 -3.217 2.034 -5.014
H 1.466 -1.918 -1.493 0.008 -0.003 -0.004
H 1.683 -2.793 0.043 0.001 0.007 0.011

## NC[C@@H]1C=C(c2ccccc2)C1

Energy above the relaxed shape: 0.530 eV

25
positions, forces
N -2.958 3.074 0.564 0.108 0.042 -0.145
C -2.032 2.556 -0.455 -0.362 -2.204 2.098
C -0.659 2.132 0.112 -0.772 0.216 -0.604
C 0.274 1.392 -0.821 -0.789 -1.445 1.590
C 0.225 0.243 -0.054 0.207 2.554 -1.363
C 0.872 -1.009 -0.183 -0.952 -2.385 2.542
C 0.630 -1.982 0.896 2.612 0.471 -3.955
C 1.284 -3.214 0.808 -0.974 0.122 0.736
C 2.066 -3.554 -0.274 0.261 0.842 -0.665
C 2.264 -2.593 -1.287 1.670 -2.215 -1.198
C 1.668 -1.363 -1.259 -0.032 -0.576 0.963
C -0.666 0.865 1.006 0.512 -0.386 -0.073
H -2.580 3.918 0.975 -0.035 -0.072 0.052
H -3.091 2.406 1.317 0.119 0.101 -0.181
H -2.520 1.672 -0.904 0.274 0.395 -0.024
H -1.905 3.289 -1.172 0.225 1.436 -1.597
H -0.246 3.003 0.581 0.461 0.518 0.416
H 0.732 1.641 -1.748 0.313 0.192 -0.514
H 0.050 -1.721 1.701 -1.292 0.538 1.701
H 1.120 -3.939 1.594 0.057 -0.051 0.058
H 2.533 -4.524 -0.324 0.077 -0.011 -0.072
H 2.962 -2.892 -2.152 -1.262 0.656 1.352
H 1.873 -0.698 -2.033 0.120 1.154 -1.093
H -0.178 0.950 1.986 -0.263 0.107 -0.189
H -1.628 0.375 1.099 -0.284 0.002 0.163

## CCC(=O)/N=C\[C@@H]1CO1

Energy above the relaxed shape: 0.354 eV

18
positions, forces
C 1.114 1.936 1.223 0.022 2.233 -0.737
C 1.099 1.318 -0.161 -0.164 2.354 0.295
C -0.252 0.903 -0.544 -2.896 -0.712 0.264
O -1.302 1.235 0.026 1.887 -0.347 -1.030
N -0.318 0.116 -1.731 -0.061 0.626 0.159
C -0.459 -1.138 -1.708 0.373 -0.651 -0.076
C -0.438 -2.003 -0.492 -0.815 0.117 -0.511
C -1.380 -1.803 0.623 -0.492 3.073 -1.848
O -0.013 -1.461 0.715 0.639 0.550 0.774
H 2.099 2.323 1.468 0.245 -0.124 -0.073
H 0.830 1.274 1.980 -0.505 -1.145 0.959
H 0.441 2.824 1.279 0.330 -0.775 -0.131
H 1.422 2.070 -0.917 -0.038 -0.531 0.394
H 1.751 0.505 -0.196 1.052 -1.380 -0.324
H -0.508 -1.708 -2.659 -0.106 0.538 0.457
H -0.116 -2.993 -0.669 0.425 -0.976 -0.235
H -1.712 -2.574 1.202 -0.577 -2.079 1.408
H -2.065 -0.928 0.513 0.680 -0.770 0.254

## COC[C@@H]1CC[C@H](CC#N)C1=O

Energy above the relaxed shape: 11.094 eV

25
positions, forces
C -2.072 2.418 -0.228 0.419 -2.321 1.252
O -1.144 1.490 -0.025 5.212 -2.334 0.715
C -0.437 1.455 1.259 -14.993 10.243 2.127
C 0.338 0.486 1.522 4.475 -4.700 -16.375
C 1.535 0.514 0.659 6.463 1.630 -0.475
C 1.360 -0.300 -0.642 3.558 -1.676 0.562
C 0.681 -1.640 -0.319 3.013 5.693 6.132
C 0.017 -2.195 -1.356 -8.321 -5.689 -4.152
C 0.633 -2.826 -2.556 -23.639 9.528 19.501
N 1.438 -3.079 -3.085 25.318 -8.827 -18.212
C -0.186 -0.940 0.872 -3.164 -1.267 0.830
O -1.201 -1.388 1.357 0.889 -0.131 -0.778
H -2.945 2.239 0.210 -3.657 -0.986 2.892
H -1.839 3.341 -0.077 2.040 5.778 1.256
H -2.327 2.330 -1.158 -1.143 -0.295 -5.793
H -0.355 2.558 1.829 0.645 -2.595 -2.086
H -1.578 1.158 1.921 2.776 0.708 -0.718
H 0.486 0.169 2.294 2.829 -4.843 15.776
H 2.413 0.016 1.215 -1.146 0.516 -0.595
H 2.047 1.636 0.476 -1.701 -2.764 0.200
H 0.878 0.248 -1.332 -2.540 1.763 -2.226
H 2.282 -0.567 -1.221 -0.051 0.616 1.016
H 1.388 -2.215 0.250 0.414 -0.699 -0.020
H -0.715 -1.496 -1.738 -0.147 0.476 -0.211
H -0.846 -3.077 -0.983 2.452 2.173 -0.615